**Calculated enthalpies of isomers of C11H12N2 (gas phase, 298.15 K, ±1 kJ/mol)**

{"isomer": "N#C[C@@H]1CC[C@@H]1c1ccc(N)cc1", "enthalpy_above_the_lowest_of_these_kj_per_mol": 5}
{"isomer": "N#C[C@@H]1CC[C@H]1c1ccc(N)cc1", "enthalpy_above_the_lowest_of_these_kj_per_mol": 0}